Reaction energies (computed, isolated molecules, 298.15 K, machine-learned potential, ±0.6 kcal/mol)

reaction	type	reaction enthalpy (kcal/mol)	Gibbs energy of reaction (kcal/mol)
CC(C)(C)c1ncc([N+](=O)[O-])c(S)n1 + O ⇌ CC(C)(C)c1nccc(S)n1 + O[N+](=O)[O-]	reverse of the nitration of the aromatic ring with nitric acid	26.0	24.2
CC(C)C + Cc1nccc(S)n1 ⇌ CC(C)(C)c1nccc(S)n1 + C	reverse of the exchange of groups with methane	-4.1	-1.4
CC(C)(C)c1ncc(Cl)c(S)n1 + Cl ⇌ CC(C)(C)c1nccc(S)n1 + ClCl	reverse of the chlorination of the aromatic ring	27.4	26.8
CC(C)(C)c1nc(S)cc([N+](=O)[O-])n1 + O ⇌ CC(C)(C)c1nccc(S)n1 + O[N+](=O)[O-]	reverse of the nitration of the aromatic ring with nitric acid	27.0	25.6
Clc1cnc(Cl)c(Cl)n1 + Cl ⇌ Clc1cnc(Cl)cn1 + ClCl	reverse of the chlorination of the aromatic ring	27.5	27.3
O=[N+]([O-])c1nc(Cl)cnc1Cl + O ⇌ Clc1cnc(Cl)cn1 + O[N+](=O)[O-]	reverse of the nitration of the aromatic ring with nitric acid	20.0	19.4
O=C(CBr)C(Cl)CCCO ⇌ O=C(C=CCCO)CBr + Cl	reverse of the addition of hydrogen chloride to the C=C bond	10.3	-0.5
O=CCC=CC(=O)CBr + [H][H] ⇌ O=C(C=CCCO)CBr	reverse of the loss of hydrogen from the alcohol	-18.5	-9.7
O=C(CBr)C1CC=CCC1CCO ⇌ O=C(C=CCCO)CBr + C=CC=C	reverse of the Diels-Alder reaction with 1,3-butadiene	37.4	21.2
OCCC=CC(CBr)=NO + O ⇌ O=C(C=CCCO)CBr + NO	reverse of the oxime formation	13.2	11.1
CC + CCCCC(C)(C)C ⇌ CC(C)CCC(C)(C)C + C	reverse of the exchange of groups with methane	-3.9	-2.6
CC(C)CCC(C)(C)CCl + Cl ⇌ CC(C)CCC(C)(C)C + ClCl	reverse of the chlorination of a saturated carbon	29.3	28.5
CC(C)C(Cl)CC(C)(C)C + Cl ⇌ CC(C)CCC(C)(C)C + ClCl	reverse of the chlorination of a saturated carbon	30.6	29.4